Enthalpies of homolysis, calculated (gas phase, 298.15 K, machine-learned potential, ±0.5 kcal/mol):

**CC#CCC(N)P(C)C**

bond	radicals formed	enthalpy of homolysis (kcal/mol)
C-C	[CH3] + [C]#CCC(N)P(C)C	125.1
C-C	[C]#CC + [CH2]C(N)P(C)C	123.4
C-C	[CH2]C#CC + CP(C)[CH]N	67.8
C-N	CC#CC[CH]P(C)C + [NH2]	82.9
C-P	CC#CC[CH]N + C[P]C	65.0
C-P	CC#CCC(N)[P]C + [CH3]	74.8
C-H	[CH2]C#CCC(N)P(C)C + [H]	90.8
C-H	CC#C[CH]C(N)P(C)C + [H]	87.9
C-H	CC#CC[C](N)P(C)C + [H]	88.1
N-H	CC#CCC([NH])P(C)C + [H]	99.2
C-H	[CH2]P(C)C(N)CC#CC + [H]	99.1

**C#CC(COc1ccccc1)=NO**

bond	radicals formed	enthalpy of homolysis (kcal/mol)
C-C	[C]#C + ON=[C]COc1ccccc1	131.4
C-C	C#C[C]=NO + [CH2]Oc1ccccc1	88.8
C-O	C#CC([CH2])=NO + [O]c1ccccc1	52.0
C-O	C#CC(C[O])=NO + [c]1ccccc1	101.8
N-O	C#CC(=[N])COc1ccccc1 + [OH]	64.7
C-H	[C]#CC(COc1ccccc1)=NO + [H]	133.6
C-H	C#CC([CH]Oc1ccccc1)=NO + [H]	83.8
C-H	C#CC(COc1[c]cccc1)=NO + [H]	112.8
C-H	C#CC(COc1c[c]ccc1)=NO + [H]	112.4
C-H	C#CC(COc1cc[c]cc1)=NO + [H]	113.6
O-H	C#CC(COc1ccccc1)=N[O] + [H]	84.3

**CC(=O)c1ccc(Br)nc1**

bond	radicals formed	enthalpy of homolysis (kcal/mol)
C-C	[CH3] + O=[C]c1ccc(Br)nc1	86.1
C-C	C[C]=O + Brc1cc[c]cn1	98.7
C-Br	CC(=O)c1cc[c]nc1 + [Br]	77.6
C-H	[CH2]C(=O)c1ccc(Br)nc1 + [H]	96.7
C-H	CC(=O)c1[c]cc(Br)nc1 + [H]	112.3
C-H	CC(=O)c1c[c]c(Br)nc1 + [H]	114.4
C-H	CC(=O)c1[c]nc(Br)cc1 + [H]	107.3

**CC(=O)c1ccnc(CO)n1**

bond	radicals formed	enthalpy of homolysis (kcal/mol)
C-C	[CH3] + O=[C]c1ccnc(CO)n1	89.8
C-C	C[C]=O + OCc1n[c]ccn1	92.3
C-C	CC(=O)c1ccn[c]n1 + [CH2]O	100.3
C-O	[CH2]c1nccc(C(C)=O)n1 + [OH]	85.4
C-H	[CH2]C(=O)c1ccnc(CO)n1 + [H]	95.3
C-H	CC(=O)c1[c]cnc(CO)n1 + [H]	117.0
C-H	CC(=O)c1c[c]nc(CO)n1 + [H]	107.6
C-H	CC(=O)c1ccnc([CH]O)n1 + [H]	79.6
O-H	CC(=O)c1ccnc(C[O])n1 + [H]	108.9